Reaction enthalpies from bond strengths, computed (isolated molecules, 298.15 K, bond dissociation enthalpies in kJ/mol, ±2 kJ/mol)

CC(N)(C#N)c1ccncc1 + C → CCC(N)(C#N)c1ccncc1 + [H][H]
Broken: C-H in CC(N)(C#N)c1ccncc1 433.8, C-H in C 438.0
Formed: C-C in CCC(N)(C#N)c1ccncc1 387.0, H-H in [H][H] 435.4
ΔH = 871.8 - 822.4 = 49.4 kJ/mol

CSc1cccc(P(C)(C)=O)c1 + [H][H] → C + CP(C)(=O)c1cccc(S)c1
Broken: C-S in CSc1cccc(P(C)(C)=O)c1 285.7, H-H in [H][H] 435.4
Formed: C-H in C 438.0, S-H in CP(C)(=O)c1cccc(S)c1 338.5
ΔH = 721.1 - 776.5 = -55.4 kJ/mol